## Computed geometry (isolated molecules, Å, at the energy minimum)

### CN[C@@H]1C[C@@H](C)[C@@H]([N+](=O)[O-])C[C@H]1OC, C9H18N2O3

32
CN[C@@H]1C[C@@H](C)[C@@H]([N+](=O)[O-])C[C@H]1OC
C 1.5577 -2.8014 0.3794
N 1.1258 -1.5526 0.9917
C -0.1424 -1.0513 0.4661
C -0.0146 -0.6021 -0.9871
C 0.9533 0.5684 -1.1425
C 1.2056 0.9350 -2.5994
C 0.5622 1.7447 -0.2552
N -0.6654 2.5091 -0.7179
O -0.8757 3.5623 -0.1362
O -1.3481 2.0691 -1.6264
C 0.3598 1.3137 1.1953
C -0.5824 0.1298 1.3392
O -1.8718 0.5910 0.9911
C -2.9251 -0.2374 1.4301
H 0.7616 -3.5552 0.3249
H 1.9172 -2.6190 -0.6317
H 2.3859 -3.2119 0.9526
H 1.0207 -1.7023 1.9875
H -0.9162 -1.8316 0.5144
H 0.3243 -1.4336 -1.6068
H -1.0012 -0.3153 -1.3492
H 1.9070 0.2478 -0.7106
H 0.2824 1.1870 -3.1141
H 1.6671 0.0932 -3.1153
H 1.8857 1.7848 -2.6770
H 1.3332 2.5137 -0.2898
H 1.3378 1.0269 1.5798
H -0.0139 2.1520 1.7800
H -0.5863 -0.1903 2.3921
H -3.8491 0.2912 1.2159
H -2.9405 -1.1986 0.9118
H -2.8544 -0.4171 2.5073

Rotational constants (GHz): 0.901, 0.620, 0.459

### CN[C@@H]1C[C@@H](C)[C@@H]2C[C@H](Nc3csnn3)[C@H](NN)[C@H]21, C12H22N6S

41
CN[C@@H]1C[C@@H](C)[C@@H]2C[C@H](Nc3csnn3)[C@H](NN)[C@H]21
C 1.5094 -1.9916 -3.4895
N 1.1078 -1.7761 -2.1060
C 0.4867 -0.4772 -1.8881
C 1.3995 0.7778 -2.1229
C 1.2199 1.7216 -0.9018
C 1.2555 3.1960 -1.2596
C -0.0975 1.2234 -0.3284
C -0.5739 1.4357 1.1075
C -1.3010 0.0995 1.4694
N -0.5716 -0.6215 2.4954
C -0.7023 -0.2258 3.7995
C -1.1888 0.9687 4.2835
S -1.0646 0.9221 5.9690
N -0.4127 -0.6174 5.9762
N -0.2815 -1.0842 4.7838
C -1.2811 -0.7445 0.1656
N -1.3777 -2.1675 0.4326
N -1.4630 -2.9604 -0.7538
C 0.0268 -0.2824 -0.4536
H 0.6185 -2.0060 -4.1173
H 2.1850 -1.2226 -3.8805
H 1.9982 -2.9590 -3.5788
H 1.9174 -1.8548 -1.5015
H -0.3765 -0.4253 -2.5596
H 1.1172 1.2979 -3.0401
H 2.4410 0.4726 -2.2408
H 2.0054 1.5114 -0.1691
H 0.4669 3.4318 -1.9767
H 1.1076 3.8196 -0.3774
H 2.2092 3.4731 -1.7087
H -0.8943 1.5414 -1.0154
H -1.2278 2.3014 1.2126
H 0.2706 1.5638 1.7861
H -2.3304 0.2845 1.8020
H -0.4996 -1.6189 2.3536
H -1.5710 1.8108 3.7351
H -2.1084 -0.3993 -0.4769
H -2.2167 -2.3642 0.9645
H -2.0947 -2.5101 -1.4162
H -0.5428 -2.9288 -1.1854
H 0.8354 -0.6153 0.2116

Rotational constants (GHz): 0.604, 0.177, 0.150